**Bond dissociation enthalpy by substituent, computed (gas phase, 298.15 K, ±0.4 kcal/mol)**

{"substituent": "carboxy", "molecule": "O=C(O)c1ccc[nH]1", "product": "O=C(O)c1c[c]c[nH]1 + [H]", "bond_dissociation_enthalpy_kcal_per_mol": 118.5}
{"substituent": "amino", "molecule": "Nc1ccc[nH]1", "product": "Nc1c[c]c[nH]1 + [H]", "bond_dissociation_enthalpy_kcal_per_mol": 118.8}
{"substituent": "trimethylsilyl", "molecule": "C[Si](C)(C)c1ccc[nH]1", "product": "C[Si](C)(C)c1c[c]c[nH]1 + [H]", "bond_dissociation_enthalpy_kcal_per_mol": 119.1}
{"substituent": "ethyl", "molecule": "CCc1ccc[nH]1", "product": "CCc1c[c]c[nH]1 + [H]", "bond_dissociation_enthalpy_kcal_per_mol": 119.1}
{"substituent": "cyclopropyl", "molecule": "c1c[nH]c(C2CC2)c1", "product": "[c]1c[nH]c(C2CC2)c1 + [H]", "bond_dissociation_enthalpy_kcal_per_mol": 119.1}
{"substituent": "isopropyl", "molecule": "CC(C)c1ccc[nH]1", "product": "CC(C)c1c[c]c[nH]1 + [H]", "bond_dissociation_enthalpy_kcal_per_mol": 119.2}
{"substituent": "benzyl", "molecule": "c1ccc(Cc2ccc[nH]2)cc1", "product": "[c]1c[nH]c(Cc2ccccc2)c1 + [H]", "bond_dissociation_enthalpy_kcal_per_mol": 119.2}
{"substituent": "cyclobutyl", "molecule": "c1c[nH]c(C2CCC2)c1", "product": "[c]1c[nH]c(C2CCC2)c1 + [H]", "bond_dissociation_enthalpy_kcal_per_mol": 119.2}
{"substituent": "hydroxy", "molecule": "Oc1ccc[nH]1", "product": "Oc1c[c]c[nH]1 + [H]", "bond_dissociation_enthalpy_kcal_per_mol": 119.2}
{"substituent": "2-oxopropyl", "molecule": "CC(=O)Cc1ccc[nH]1", "product": "CC(=O)Cc1c[c]c[nH]1 + [H]", "bond_dissociation_enthalpy_kcal_per_mol": 119.2}
{"substituent": "methylthio", "molecule": "CSc1ccc[nH]1", "product": "CSc1c[c]c[nH]1 + [H]", "bond_dissociation_enthalpy_kcal_per_mol": 119.2}
{"substituent": "methyl", "molecule": "Cc1ccc[nH]1", "product": "Cc1c[c]c[nH]1 + [H]", "bond_dissociation_enthalpy_kcal_per_mol": 119.2}
{"substituent": "propargyl", "molecule": "C#CCc1ccc[nH]1", "product": "C#CCc1c[c]c[nH]1 + [H]", "bond_dissociation_enthalpy_kcal_per_mol": 119.2}
{"substituent": "4-aminophenyl", "molecule": "Nc1ccc(-c2ccc[nH]2)cc1", "product": "Nc1ccc(-c2c[c]c[nH]2)cc1 + [H]", "bond_dissociation_enthalpy_kcal_per_mol": 119.2}
{"substituent": "silyl", "molecule": "[SiH3]c1ccc[nH]1", "product": "[SiH3]c1c[c]c[nH]1 + [H]", "bond_dissociation_enthalpy_kcal_per_mol": 119.3}
{"substituent": "methylsulfinyl", "molecule": "CS(=O)c1ccc[nH]1", "product": "CS(=O)c1c[c]c[nH]1 + [H]", "bond_dissociation_enthalpy_kcal_per_mol": 119.3}
{"substituent": "phenoxy", "molecule": "c1ccc(Oc2ccc[nH]2)cc1", "product": "[c]1c[nH]c(Oc2ccccc2)c1 + [H]", "bond_dissociation_enthalpy_kcal_per_mol": 119.3}
{"substituent": "methoxymethyl", "molecule": "COCc1ccc[nH]1", "product": "COCc1c[c]c[nH]1 + [H]", "bond_dissociation_enthalpy_kcal_per_mol": 119.3}
{"substituent": "4-methoxyphenyl", "molecule": "COc1ccc(-c2ccc[nH]2)cc1", "product": "COc1ccc(-c2c[c]c[nH]2)cc1 + [H]", "bond_dissociation_enthalpy_kcal_per_mol": 119.3}
{"substituent": "H", "molecule": "c1cc[nH]c1", "product": "[c]1cc[nH]c1 + [H]", "bond_dissociation_enthalpy_kcal_per_mol": 119.3}
{"substituent": "bromo", "molecule": "Brc1ccc[nH]1", "product": "Brc1c[c]c[nH]1 + [H]", "bond_dissociation_enthalpy_kcal_per_mol": 119.4}
{"substituent": "oxiranyl", "molecule": "c1c[nH]c(C2CO2)c1", "product": "[c]1c[nH]c(C2CO2)c1 + [H]", "bond_dissociation_enthalpy_kcal_per_mol": 119.4}
{"substituent": "hydroxymethyl", "molecule": "OCc1ccc[nH]1", "product": "OCc1c[c]c[nH]1 + [H]", "bond_dissociation_enthalpy_kcal_per_mol": 119.4}
{"substituent": "carboxymethyl", "molecule": "O=C(O)Cc1ccc[nH]1", "product": "O=C(O)Cc1c[c]c[nH]1 + [H]", "bond_dissociation_enthalpy_kcal_per_mol": 119.4}
{"substituent": "fluoro", "molecule": "Fc1ccc[nH]1", "product": "Fc1c[c]c[nH]1 + [H]", "bond_dissociation_enthalpy_kcal_per_mol": 119.4}
{"substituent": "4-fluorophenyl", "molecule": "Fc1ccc(-c2ccc[nH]2)cc1", "product": "Fc1ccc(-c2c[c]c[nH]2)cc1 + [H]", "bond_dissociation_enthalpy_kcal_per_mol": 119.5}
{"substituent": "acetamido", "molecule": "CC(=O)Nc1ccc[nH]1", "product": "CC(=O)Nc1c[c]c[nH]1 + [H]", "bond_dissociation_enthalpy_kcal_per_mol": 119.5}
{"substituent": "chloro", "molecule": "Clc1ccc[nH]1", "product": "Clc1c[c]c[nH]1 + [H]", "bond_dissociation_enthalpy_kcal_per_mol": 119.5}
{"substituent": "isopropenyl", "molecule": "C=C(C)c1ccc[nH]1", "product": "C=C(C)c1c[c]c[nH]1 + [H]", "bond_dissociation_enthalpy_kcal_per_mol": 119.5}
{"substituent": "acetoxy", "molecule": "CC(=O)Oc1ccc[nH]1", "product": "CC(=O)Oc1c[c]c[nH]1 + [H]", "bond_dissociation_enthalpy_kcal_per_mol": 119.5}
{"substituent": "vinyl", "molecule": "C=Cc1ccc[nH]1", "product": "C=Cc1c[c]c[nH]1 + [H]", "bond_dissociation_enthalpy_kcal_per_mol": 119.5}
{"substituent": "4-cyanophenyl", "molecule": "N#Cc1ccc(-c2ccc[nH]2)cc1", "product": "N#Cc1ccc(-c2c[c]c[nH]2)cc1 + [H]", "bond_dissociation_enthalpy_kcal_per_mol": 119.5}
{"substituent": "4-chlorophenyl", "molecule": "Clc1ccc(-c2ccc[nH]2)cc1", "product": "Clc1ccc(-c2c[c]c[nH]2)cc1 + [H]", "bond_dissociation_enthalpy_kcal_per_mol": 119.5}
{"substituent": "2-furyl", "molecule": "c1c[nH]c(-c2ccco2)c1", "product": "[c]1c[nH]c(-c2ccco2)c1 + [H]", "bond_dissociation_enthalpy_kcal_per_mol": 119.6}
{"substituent": "chloromethyl", "molecule": "ClCc1ccc[nH]1", "product": "ClCc1c[c]c[nH]1 + [H]", "bond_dissociation_enthalpy_kcal_per_mol": 119.6}
{"substituent": "ethynyl", "molecule": "C#Cc1ccc[nH]1", "product": "C#Cc1c[c]c[nH]1 + [H]", "bond_dissociation_enthalpy_kcal_per_mol": 119.6}
{"substituent": "2-thienyl", "molecule": "c1c[nH]c(-c2cccs2)c1", "product": "[c]1c[nH]c(-c2cccs2)c1 + [H]", "bond_dissociation_enthalpy_kcal_per_mol": 119.6}
{"substituent": "4-pyridyl", "molecule": "c1c[nH]c(-c2ccncc2)c1", "product": "[c]1c[nH]c(-c2ccncc2)c1 + [H]", "bond_dissociation_enthalpy_kcal_per_mol": 119.7}
{"substituent": "difluoromethyl", "molecule": "FC(F)c1ccc[nH]1", "product": "FC(F)c1c[c]c[nH]1 + [H]", "bond_dissociation_enthalpy_kcal_per_mol": 119.9}
{"substituent": "cyano", "molecule": "N#Cc1ccc[nH]1", "product": "N#Cc1c[c]c[nH]1 + [H]", "bond_dissociation_enthalpy_kcal_per_mol": 120.1}

{"substituent": "methyl", "molecule": "CC(F)CCO", "product": "CC(F)[CH]CO + [H]", "bond_dissociation_enthalpy_kcal_per_mol": 100.9}
{"substituent": "H", "molecule": "OCCCF", "product": "OC[CH]CF + [H]", "bond_dissociation_enthalpy_kcal_per_mol": 100.9}
{"substituent": "chloromethyl", "molecule": "OCCC(F)CCl", "product": "OC[CH]C(F)CCl + [H]", "bond_dissociation_enthalpy_kcal_per_mol": 100.9}
{"substituent": "4-methoxyphenyl", "molecule": "COc1ccc(C(F)CCO)cc1", "product": "COc1ccc(C(F)[CH]CO)cc1 + [H]", "bond_dissociation_enthalpy_kcal_per_mol": 101.0}
{"substituent": "4-chlorophenyl", "molecule": "OCCC(F)c1ccc(Cl)cc1", "product": "OC[CH]C(F)c1ccc(Cl)cc1 + [H]", "bond_dissociation_enthalpy_kcal_per_mol": 101.2}
{"substituent": "acetoxy", "molecule": "CC(=O)OC(F)CCO", "product": "CC(=O)OC(F)[CH]CO + [H]", "bond_dissociation_enthalpy_kcal_per_mol": 101.9}
{"substituent": "acetamido", "molecule": "CC(=O)NC(F)CCO", "product": "CC(=O)NC(F)[CH]CO + [H]", "bond_dissociation_enthalpy_kcal_per_mol": 102.3}
{"substituent": "fluoro", "molecule": "OCCC(F)F", "product": "OC[CH]C(F)F + [H]", "bond_dissociation_enthalpy_kcal_per_mol": 102.9}

{"substituent": "tert-butyl", "molecule": "CN(C)c1ccc(C(C)(C)C)s1", "product": "CN(C)c1[c]cc(C(C)(C)C)s1 + [H]", "bond_dissociation_enthalpy_kcal_per_mol": 115.3}
{"substituent": "acetoxy", "molecule": "CC(=O)Oc1ccc(N(C)C)s1", "product": "CC(=O)Oc1c[c]c(N(C)C)s1 + [H]", "bond_dissociation_enthalpy_kcal_per_mol": 115.4}
{"substituent": "benzyl", "molecule": "CN(C)c1ccc(Cc2ccccc2)s1", "product": "CN(C)c1[c]cc(Cc2ccccc2)s1 + [H]", "bond_dissociation_enthalpy_kcal_per_mol": 115.5}
{"substituent": "bromo", "molecule": "CN(C)c1ccc(Br)s1", "product": "CN(C)c1[c]cc(Br)s1 + [H]", "bond_dissociation_enthalpy_kcal_per_mol": 115.5}
{"substituent": "H", "molecule": "CN(C)c1cccs1", "product": "CN(C)c1[c]ccs1 + [H]", "bond_dissociation_enthalpy_kcal_per_mol": 115.5}
{"substituent": "formyl", "molecule": "CN(C)c1ccc(C=O)s1", "product": "CN(C)c1[c]cc(C=O)s1 + [H]", "bond_dissociation_enthalpy_kcal_per_mol": 115.8}
{"substituent": "ethynyl", "molecule": "C#Cc1ccc(N(C)C)s1", "product": "C#Cc1c[c]c(N(C)C)s1 + [H]", "bond_dissociation_enthalpy_kcal_per_mol": 115.8}
{"substituent": "carboxy", "molecule": "CN(C)c1ccc(C(=O)O)s1", "product": "CN(C)c1[c]cc(C(=O)O)s1 + [H]", "bond_dissociation_enthalpy_kcal_per_mol": 115.8}
{"substituent": "methylsulfinyl", "molecule": "CN(C)c1ccc(S(C)=O)s1", "product": "CN(C)c1[c]cc(S(C)=O)s1 + [H]", "bond_dissociation_enthalpy_kcal_per_mol": 116.0}
{"substituent": "cyano", "molecule": "CN(C)c1ccc(C#N)s1", "product": "CN(C)c1[c]cc(C#N)s1 + [H]", "bond_dissociation_enthalpy_kcal_per_mol": 116.3}